**Calculated enthalpies of homolysis (gas phase, 298.15 K, some bonds left out, ±0.5 kcal/mol)**

O=P(O)(O)Oc1cccc(-c2ccco2)c1

bond	radicals formed	enthalpy of homolysis (kcal/mol)
O-P	O=[P](O)O + [O]c1cccc(-c2ccco2)c1	92.0
C-O	[O]P(=O)(O)O + [c]1cccc(-c2ccco2)c1	106.9
C-H	O=P(O)(O)Oc1c[c]cc(-c2ccco2)c1 + [H]	113.1
C-H	O=P(O)(O)Oc1cc[c]c(-c2ccco2)c1 + [H]	113.9
C-H	O=P(O)(O)Oc1[c]c(-c2ccco2)ccc1 + [H]	115.1
C-H	O=P(O)(O)Oc1[c]ccc(-c2ccco2)c1 + [H]	115.5
O-H	[O]P(=O)(O)Oc1cccc(-c2ccco2)c1 + [H]	115.7
C-H	O=P(O)(O)Oc1cccc(-c2cc[c]o2)c1 + [H]	120.0
C-H	O=P(O)(O)Oc1cccc(-c2c[c]co2)c1 + [H]	120.0
C-H	O=P(O)(O)Oc1cccc(-c2[c]cco2)c1 + [H]	120.0
O-P	O=[P](O)Oc1cccc(-c2ccco2)c1 + [OH]	124.9
C-C	O=P(O)(O)Oc1c[c]ccc1 + [c]1ccco1	128.2

FC(F)(F)c1cocc1S

bond	radicals formed	enthalpy of homolysis (kcal/mol)
S-H	FC(F)(F)c1cocc1[S] + [H]	79.5
C-S	FC(F)(F)c1[c]coc1 + [SH]	94.5
C-C	F[C](F)F + Sc1[c]coc1	117.3
C-H	FC(F)(F)c1[c]occ1S + [H]	120.9
C-F	[F] + F[C](F)c1cocc1S	121.3
C-H	FC(F)(F)c1co[c]c1S + [H]	121.6

COC1CCCC(OO)C1

bond	radicals formed	enthalpy of homolysis (kcal/mol)
O-O	COC1CCCC([O])C1 + [OH]	45.6
C-O	COC1C[CH]CCC1 + [O]O	72.1
C-O	[CH3] + [O]C1CCCC(OO)C1	82.9
O-H	COC1CCCC(O[O])C1 + [H]	85.2
C-O	C[O] + OOC1C[CH]CCC1	86.9
C-H	CO[C]1CCCC(OO)C1 + [H]	95.3
C-H	[CH2]OC1CCCC(OO)C1 + [H]	96.0
C-H	COC1[CH]CCC(OO)C1 + [H]	98.8
C-H	COC1C[CH]CC(OO)C1 + [H]	99.6
C-H	COC1CC[CH]C(OO)C1 + [H]	100.5
C-H	COC1[CH]C(OO)CCC1 + [H]	101.1

N#Cc1nc2ccc(C=O)cc2[nH]1

bond	radicals formed	enthalpy of homolysis (kcal/mol)
C-H	N#Cc1nc2ccc([C]=O)cc2[nH]1 + [H]	91.3
C-C	N#Cc1nc2cc[c]cc2[nH]1 + [CH]=O	99.6
N-H	N#CC1=Nc2ccc(C=O)cc2[N]1 + [H]	101.5
C-H	N#Cc1nc2c[c]c(C=O)cc2[nH]1 + [H]	114.1
C-H	N#Cc1nc2ccc(C=O)[c]c2[nH]1 + [H]	115.1
C-H	N#Cc1nc2[c]cc(C=O)cc2[nH]1 + [H]	115.5
C-C	[C]#N + O=Cc1ccc2n[c][nH]c2c1	131.8